# Electron affinities of radicals, computed (isolated molecules, 298.15 K, from a machine-learned potential, ±0.6 kcal/mol)

{"radical": "[CH2]C(=O)CC=NCc1ccc(C(F)(F)F)cc1", "anion": "[CH2-]C(=O)CC=NCc1ccc(C(F)(F)F)cc1", "electron_affinity_kcal_per_mol": 54.4}
{"radical": "CC(=O)[CH]C=NCc1ccc(C(F)(F)F)cc1", "anion": "CC(=O)[CH-]C=NCc1ccc(C(F)(F)F)cc1", "electron_affinity_kcal_per_mol": 62.5}